# Computed tautomers (gas phase, 298.15 K, ±0.9 kcal/mol)

tautomer A                               tautomer B                                 ΔH (A to B) (kcal/mol)  ΔG (A to B) (kcal/mol)
C#Cc1cc(C=O)c(CCC(C)c2ncns2)c2c[nH]nc12  C#Cc1cc(C=O)c(CCC(C)=C2NC=NS2)c2cn[nH]c12  10.3                    9.0
C#Cc1cc(C=O)c(CCC(C)c2ncns2)c2c[nH]nc12  C#Cc1cc(C=O)c(CCC(C)=C2N=CNS2)c2c[nH]nc12  23.9                    23.2
C#Cc1cc(C=O)c(CCC(C)c2ncns2)c2c[nH]nc12  C#Cc1cc(C=O)c(CCC(C)=C2NC=NS2)c2c[nH]nc12  16.2                    15.0
C#Cc1cc(C=O)c(CCC(C)c2ncns2)c2c[nH]nc12  C#Cc1cc(=CO)c(CCC(C)=C2NC=NS2)c2c1=NN=C2   48.8                    47.7